Conformers (computed, isolated molecules, atoms numbered as in the SMILES, hydrogens last, machine-learned potential, ±0.1 kcal/mol)

**C[Si](C)(C)[C@@]1(C(F)F)CCC[C@H](C#CCc2ncno2)[C@H]1F**

| conformer | shape | energy above the lowest (kcal/mol) |
| --- | --- | --- |
| 1 | C1-Si2-C5-C6 -89°; Si2-C5-C6-F7 176°; C14-C15-C16-N17 18°; Si2 on C5 axial; C6 on C5 equatorial; C13 on C12 equatorial; F22 on C21 equatorial | 0.00 |
| 2 | C1-Si2-C5-C6 -155°; Si2-C5-C6-F7 -51°; C14-C15-C16-N17 120°; Si2 on C5 equatorial; C6 on C5 axial; C13 on C12 axial; F22 on C21 axial | 0.70 |
| 3 | C1-Si2-C5-C6 -156°; Si2-C5-C6-F7 -51°; C14-C15-C16-N17 -172°; Si2 on C5 equatorial; C6 on C5 axial; C13 on C12 axial; F22 on C21 axial | 1.16 |
| 4 | C1-Si2-C5-C6 34°; Si2-C5-C6-F7 53°; C14-C15-C16-N17 120°; Si2 on C5 axial; C6 on C5 equatorial; C13 on C12 equatorial; F22 on C21 equatorial | 1.80 |
| 5 | C1-Si2-C5-C6 159°; Si2-C5-C6-F7 -67°; C14-C15-C16-N17 117°; Si2 on C5 axial; C6 on C5 equatorial; C13 on C12 equatorial; F22 on C21 equatorial | 3.08 |

**CNC(=O)c1cccc(OC)c1**

| conformer | shape | energy above the lowest (kcal/mol) |
| --- | --- | --- |
| 1 | C1-N2-C3-O4 -4°; N2-C3-C5-C6 21°; C8-C9-O10-C11 179° | 0.00 |
| 2 | C1-N2-C3-O4 4°; N2-C3-C5-C6 158°; C8-C9-O10-C11 0° | 0.79 |
| 3 | C1-N2-C3-O4 -4°; N2-C3-C5-C6 24°; C8-C9-O10-C11 0° | 0.95 |
| 4 | C1-N2-C3-O4 -5°; N2-C3-C5-C6 -155°; C8-C9-O10-C11 -179° | 1.07 |
| 5 | C1-N2-C3-O4 160°; N2-C3-C5-C6 -39°; C8-C9-O10-C11 -180° | 4.40 |